Bond strengths of COCC(C)OS(=O)(=O)O (calculated, isolated molecules, 298.15 K, ±2 kJ/mol)

{"bond": "O-H", "radicals_formed": "COCC(C)OS([O])(=O)=O + [H]", "bond_dissociation_enthalpy_kj_per_mol": 477.0}
{"bond": "C-H", "radicals_formed": "[CH2]C(COC)OS(=O)(=O)O + [H]", "bond_dissociation_enthalpy_kj_per_mol": 433.3}
{"bond": "C-H", "radicals_formed": "[CH2]OCC(C)OS(=O)(=O)O + [H]", "bond_dissociation_enthalpy_kj_per_mol": 414.8}
{"bond": "C-H", "radicals_formed": "COC[C](C)OS(=O)(=O)O + [H]", "bond_dissociation_enthalpy_kj_per_mol": 412.0}
{"bond": "C-H", "radicals_formed": "CO[CH]C(C)OS(=O)(=O)O + [H]", "bond_dissociation_enthalpy_kj_per_mol": 407.8}
{"bond": "C-O", "radicals_formed": "C[CH]COC + [O]S(=O)(=O)O", "bond_dissociation_enthalpy_kj_per_mol": 407.0}
{"bond": "O-S", "radicals_formed": "COCC(C)O[S](=O)=O + [OH]", "bond_dissociation_enthalpy_kj_per_mol": 404.9}
{"bond": "C-C", "radicals_formed": "COC[CH]OS(=O)(=O)O + [CH3]", "bond_dissociation_enthalpy_kj_per_mol": 390.0}
{"bond": "C-C", "radicals_formed": "[CH2]OC + C[CH]OS(=O)(=O)O", "bond_dissociation_enthalpy_kj_per_mol": 386.0}
{"bond": "C-O", "radicals_formed": "C[O] + [CH2]C(C)OS(=O)(=O)O", "bond_dissociation_enthalpy_kj_per_mol": 381.6}
{"bond": "O-S", "radicals_formed": "COCC(C)[O] + O=[S](=O)O", "bond_dissociation_enthalpy_kj_per_mol": 376.6}
{"bond": "C-O", "radicals_formed": "[CH3] + CC(C[O])OS(=O)(=O)O", "bond_dissociation_enthalpy_kj_per_mol": 365.5}